# Calculated proton affinities (gas phase, 298.15 K, ±2 kJ/mol)

## CSC1CCC(CN)C1

{"ion_formed": "CSC1CCC(C[NH3+])C1", "atom": "N", "proton_affinity_kj_per_mol": 969}
{"ion_formed": "C[SH+]C1CCC(CN)C1", "atom": "S", "proton_affinity_kj_per_mol": 872}

## CNc1nnno1

{"ion_formed": "CNc1[nH+]nno1", "atom": "N", "proton_affinity_kj_per_mol": 851}
{"ion_formed": "CNc1n[nH+]no1", "atom": "N", "proton_affinity_kj_per_mol": 811}
{"ion_formed": "CNc1nn[nH+]o1", "atom": "N", "proton_affinity_kj_per_mol": 782}

## CS(=O)(=O)OCOc1ccccc1

{"ion_formed": "CS(=O)(=[OH+])OCOc1ccccc1", "atom": "O", "proton_affinity_kj_per_mol": 817}
{"ion_formed": "CS(=O)(=O)OC[OH+]c1ccccc1", "atom": "O", "proton_affinity_kj_per_mol": 795}
{"ion_formed": "CS(=O)(=O)[OH+]COc1ccccc1", "atom": "O", "proton_affinity_kj_per_mol": 739}

## C#CCC(=O)CC(=O)CC=C

{"ion_formed": "C#CCC(=O)CC(=[OH+])CC=C", "atom": "O", "proton_affinity_kj_per_mol": 866}

## O=C(COC(F)(F)F)CC(O)CCl

{"ion_formed": "OC(CCl)CC(=[OH+])COC(F)(F)F", "atom": "O", "proton_affinity_kj_per_mol": 830}

## CC(=O)OCC=CC(=O)CCc1ccccc1

{"ion_formed": "CC(=O)OCC=CC(=[OH+])CCc1ccccc1", "atom": "O", "proton_affinity_kj_per_mol": 909}

## C=C(C)CC(=O)Br

{"ion_formed": "C=C(C)CC(=[OH+])Br", "atom": "O", "proton_affinity_kj_per_mol": 771}

## N#CC(O)CO

{"ion_formed": "[NH+]#CC(O)CO", "atom": "N", "proton_affinity_kj_per_mol": 784}
{"ion_formed": "N#CC(O)C[OH2+]", "atom": "O", "proton_affinity_kj_per_mol": 744}
{"ion_formed": "N#CC([OH2+])CO", "atom": "O", "proton_affinity_kj_per_mol": 733}